Calculated reaction enthalpies from bond strengths (gas phase, 298.15 K, bond dissociation enthalpies in kJ/mol, ±2 kJ/mol):

CC(N)(C#N)c1ccc(Cl)cc1 + methane, C -> CC(C)(N)c1ccc(Cl)cc1 + hydrogen cyanide, C#N: ΔH 33 kJ/mol
  broken: C-C in CC(N)(C#N)c1ccc(Cl)cc1 418, C-H in methane, C 438
  formed: C-C in CC(C)(N)c1ccc(Cl)cc1 295, C-H in hydrogen cyanide, C#N 528